Conformers (computed, isolated molecules, atoms numbered as in the SMILES, hydrogens last, machine-learned potential, ±0.4 kJ/mol)

**C[Si](C)(C)[C@]1([C@H](O[C@H](N)[C@H]2CS2)[N+](=O)[O-])CCCSC1**

conformer,shape,energy above the lowest (kJ/mol)
1,C1-Si2-C5-C6 77°; Si2-C5-C6-O7 66°; C5-C6-O7-C8 146°; C6-O7-C8-N9 -169°; O7-C8-N9-H32 -59°,0.00
2,C1-Si2-C5-C6 81°; Si2-C5-C6-O7 -53°; C5-C6-O7-C8 173°; C6-O7-C8-N9 -88°; O7-C8-N9-H32 64°,3.93
3,C1-Si2-C5-C6 -159°; Si2-C5-C6-O7 64°; C5-C6-O7-C8 146°; C6-O7-C8-N9 -169°; O7-C8-N9-H32 -61°; Si2 on C5 axial; C6 on C5 equatorial,4.37
4,C1-Si2-C5-C6 -162°; Si2-C5-C6-O7 63°; C5-C6-O7-C8 147°; C6-O7-C8-N9 -170°; O7-C8-N9-H32 58°,10.46

**C[Si](C)(C)[C@]1([C@@H](O[C@H](N)[C@@H]2CS2)[N+](=O)[O-])CCCSC1**

conformer,shape,energy above the lowest (kJ/mol)
1,C1-Si2-C5-C6 33°; Si2-C5-C6-O7 63°; C5-C6-O7-C8 -160°; C6-O7-C8-N9 -51°; O7-C8-N9-H32 -83°; Si2 on C5 axial; C6 on C5 equatorial,0.00
2,C1-Si2-C5-C6 164°; Si2-C5-C6-O7 -64°; C5-C6-O7-C8 -153°; C6-O7-C8-N9 -64°; O7-C8-N9-H32 -54°,3.61
3,C1-Si2-C5-C6 -168°; Si2-C5-C6-O7 -166°; C5-C6-O7-C8 -150°; C6-O7-C8-N9 -54°; O7-C8-N9-H32 -74°; Si2 on C5 equatorial; C6 on C5 axial,9.41
4,C1-Si2-C5-C6 149°; Si2-C5-C6-O7 -58°; C5-C6-O7-C8 -158°; C6-O7-C8-N9 -83°; O7-C8-N9-H32 -152°; Si2 on C5 equatorial; C6 on C5 axial,9.96
5,C1-Si2-C5-C6 47°; Si2-C5-C6-O7 -67°; C5-C6-O7-C8 -164°; C6-O7-C8-N9 -155°; O7-C8-N9-H32 -177°,12.88

**C[Si](C)(C)[C@]1([C@H](S)B(O)O)CCCNC1**

conformer,shape,energy above the lowest (kJ/mol)
1,C1-Si2-C5-C6 -31°; Si2-C5-C6-S7 -64°; C5-C6-S7-H26 -175°; C5-C6-B8-O9 -3°; C6-B8-O9-H27 -5°; hydrogen bond O9-H···N14 1.72 Å,0.00
2,C1-Si2-C5-C6 -169°; Si2-C5-C6-S7 72°; C5-C6-S7-H26 53°; C5-C6-B8-O9 98°; C6-B8-O9-H27 2°; Si2 on C5 equatorial; C6 on C5 axial,19.04

**C[Si](C)(C)C1(/C=N\O)CCCCC1**

conformer,shape,energy above the lowest (kJ/mol)
1,C1-Si2-C5-C6 -66°; Si2-C5-C6-N7 87°; C6-N7-O8-H24 179°; Si2 on C5 equatorial; C6 on C5 axial,0.00
2,C1-Si2-C5-C6 -180°; Si2-C5-C6-N7 87°; C6-N7-O8-H24 179°; Si2 on C5 equatorial; C6 on C5 axial,0.11
3,C1-Si2-C5-C6 102°; Si2-C5-C6-N7 -65°; C6-N7-O8-H24 179°; Si2 on C5 axial; C6 on C5 equatorial,12.57

**C[Si](C)(C)[C@]1(/C=N\O)CCCCCO1**

conformer,shape,energy above the lowest (kJ/mol)
1,C1-Si2-C5-C6 64°; Si2-C5-C6-N7 -84°; C6-N7-O8-H25 -180°,0.00
2,C1-Si2-C5-C6 -23°; Si2-C5-C6-N7 -59°; C6-N7-O8-H25 178°,3.77
3,C1-Si2-C5-C6 -26°; Si2-C5-C6-N7 -59°; C6-N7-O8-H25 178°,3.77
4,C1-Si2-C5-C6 64°; Si2-C5-C6-N7 -85°; C6-N7-O8-H25 -179°,5.85
5,C1-Si2-C5-C6 -59°; Si2-C5-C6-N7 83°; C6-N7-O8-H25 180°,13.13

**C[Si](C)(C)C1(C[C@H]2CCC[C@@H](OC(F)(F)F)C2)CC1**

conformer,shape,energy above the lowest (kJ/mol)
1,C1-Si2-C5-C6 80°; Si2-C5-C6-C7 -57°; C5-C6-C7-C8 177°; C10-C11-O12-C13 -115°; C11-O12-C13-F14 59°; C6 on C7 equatorial; O12 on C11 equatorial,0.00
2,C1-Si2-C5-C6 -77°; Si2-C5-C6-C7 66°; C5-C6-C7-C8 140°; C10-C11-O12-C13 -131°; C11-O12-C13-F14 63°; C6 on C7 equatorial; O12 on C11 equatorial,10.90
3,C1-Si2-C5-C6 -159°; Si2-C5-C6-C7 -55°; C5-C6-C7-C8 170°; C10-C11-O12-C13 -107°; C11-O12-C13-F14 -65°; C6 on C7 axial; O12 on C11 axial,11.86
4,C1-Si2-C5-C6 80°; Si2-C5-C6-C7 -57°; C5-C6-C7-C8 177°; C10-C11-O12-C13 42°; C11-O12-C13-F14 47°; C6 on C7 equatorial; O12 on C11 equatorial,12.43
5,C1-Si2-C5-C6 177°; Si2-C5-C6-C7 157°; C5-C6-C7-C8 157°; C10-C11-O12-C13 -134°; C11-O12-C13-F14 -57°; C6 on C7 equatorial; O12 on C11 equatorial,13.07